**Computed conformers of C[C@H](C[N+](=O)[O-])OC(=O)C[SiH3] (gas phase, atoms numbered as in the SMILES, hydrogens last, ±0.1 kcal/mol)**

conformer: shape | relative energy (kcal/mol)
- 1: C1-C2-C3-N4 -65°; C2-C3-N4-O5 -91°; C1-C2-O7-C8 -164°; C2-O7-C8-O9 2°; O7-C8-C10-Si11 80° | 0.00
- 2: C1-C2-C3-N4 -64°; C2-C3-N4-O5 88°; C1-C2-O7-C8 -162°; C2-O7-C8-O9 3°; O7-C8-C10-Si11 -82° | 0.59
- 3: C1-C2-C3-N4 62°; C2-C3-N4-O5 -116°; C1-C2-O7-C8 -81°; C2-O7-C8-O9 -2°; O7-C8-C10-Si11 -87° | 1.55
- 4: C1-C2-C3-N4 -66°; C2-C3-N4-O5 -90°; C1-C2-O7-C8 -164°; C2-O7-C8-O9 4°; O7-C8-C10-Si11 -177° | 1.58
- 5: C1-C2-C3-N4 -59°; C2-C3-N4-O5 -98°; C1-C2-O7-C8 -83°; C2-O7-C8-O9 0°; O7-C8-C10-Si11 92° | 1.90